**Isomers of C11H9ClO2, calculated (isolated molecules, 298.15 K, from a machine-learned potential, ±0.6 kcal/mol)**

isomer	relative enthalpy (kcal/mol)
O=C=C(Cc1ccc(Cl)cc1)[C@H]1CO1	36.6
O=C=C(C[C@H]1CO1)c1ccc(Cl)cc1	34.4
CC(=O)OC=C=Cc1ccc(Cl)cc1	18.3
COC(=O)C=C=Cc1ccc(Cl)cc1	17.4
CC(=O)C(=C=O)Cc1ccc(Cl)cc1	0.0